Isomers of C15H14ClNO5S2 (calculated, isolated molecules, 298.15 K, machine-learned potential, ±1.4 kJ/mol)

isomer,enthalpy above the lowest of these (kJ/mol)
O=C(O)c1cnsc1C(=O)[C@H]1OC[C@H](Cl)CC[C@H]1Oc1ccsc1,5
O=C(O)c1cnsc1C(=O)[C@H]1OC[C@@H](Cl)CC[C@H]1Oc1ccsc1,5
O=C(O)c1cnsc1C(=O)[C@H]1OC[C@@H](Cl)CC[C@@H]1Oc1ccsc1,4
O=C(O)c1cnsc1C(=O)[C@H]1OC[C@H](Cl)CC[C@@H]1Oc1ccsc1,0